# Electron affinities of radicals (calculated, isolated molecules, 298.15 K, ±0.5 kcal/mol)

radical	anion	electron affinity (kcal/mol)
O=CC1CCN([S])CC1	O=CC1CCN([S-])CC1	36.4
O=C[C]1CCN(S)CC1	O=C[C-]1CCN(S)CC1	43.4